## Computed conformers (isolated molecules, atoms numbered as in the SMILES, hydrogens last, ±0.1 kcal/mol)

### CN[C@H]1CC[C@H]2S[C@@H](S(C)(=O)=O)C[C@@]21C

conformer	shape	ΔE (kcal/mol)
1	C1-N2-C3-C4 178°; S7-C8-S9-C10 -52°	0.00
2	C1-N2-C3-C4 63°; S7-C8-S9-C10 -53°	0.97
3	C1-N2-C3-C4 168°; S7-C8-S9-C10 62°	1.29
4	C1-N2-C3-C4 178°; S7-C8-S9-C10 -164°	1.75
5	C1-N2-C3-C4 68°; S7-C8-S9-C10 62°	2.09

### CN[C@H]1CCC[C@](/C(=N\O)OC)([N+](=O)[O-])[C@H]1C#N

conformer	shape	ΔE (kcal/mol)
1	C1-N2-C3-C4 176°; C6-C7-C8-N9 -170°; C8-N9-O10-H30 174°; C7-C8-O11-C12 175°; C6-C7-N13-O14 -111°; N2 on C3 equatorial; C8 on C7 equatorial; N13 on C7 axial; C17 on C16 axial	0.00
2	C1-N2-C3-C4 175°; C6-C7-C8-N9 10°; C8-N9-O10-H30 178°; C7-C8-O11-C12 179°; C6-C7-N13-O14 57°; N2 on C3 equatorial; C8 on C7 equatorial; N13 on C7 axial; C17 on C16 axial	2.93
3	C1-N2-C3-C4 -28°; C6-C7-C8-N9 -170°; C8-N9-O10-H30 175°; C7-C8-O11-C12 174°; C6-C7-N13-O14 67°; N2 on C3 equatorial; C8 on C7 equatorial; N13 on C7 axial; C17 on C16 axial	3.57
4	C1-N2-C3-C4 66°; C6-C7-C8-N9 -62°; C8-N9-O10-H30 -175°; C7-C8-O11-C12 -179°; C6-C7-N13-O14 -1°; N2 on C3 equatorial; C8 on C7 equatorial; N13 on C7 axial; C17 on C16 axial	4.56

### CN[C@H]1CCC[C@](/C(=N\O)OC)([N+](=O)[O-])[C@@H]1C#N

conformer	shape	ΔE (kcal/mol)
1	C1-N2-C3-C4 67°; C6-C7-C8-N9 61°; C8-N9-O10-H30 176°; C7-C8-O11-C12 -175°; C6-C7-N13-O14 -141°; N2 on C3 equatorial; C8 on C7 equatorial; N13 on C7 axial; C17 on C16 equatorial	0.00
2	C1-N2-C3-C4 -71°; C6-C7-C8-N9 60°; C8-N9-O10-H30 177°; C7-C8-O11-C12 -174°; C6-C7-N13-O14 -139°; N2 on C3 equatorial; C8 on C7 equatorial; N13 on C7 axial; C17 on C16 equatorial	0.59
3	C1-N2-C3-C4 143°; C6-C7-C8-N9 61°; C8-N9-O10-H30 176°; C7-C8-O11-C12 -174°; C6-C7-N13-O14 40°; N2 on C3 equatorial; C8 on C7 equatorial; N13 on C7 axial; C17 on C16 equatorial	1.02
4	C1-N2-C3-C4 -68°; C6-C7-C8-N9 -71°; C8-N9-O10-H30 -169°; C7-C8-O11-C12 179°; C6-C7-N13-O14 -15°; N2 on C3 equatorial; C8 on C7 equatorial; N13 on C7 axial; C17 on C16 equatorial	1.19

### CN[C@@H]1CCC[C@H](C(C)(C)C)CCC1

conformer	shape	ΔE (kcal/mol)
1	C1-N2-C3-C4 -81°; C6-C7-C8-C9 65°	0.00
2	C1-N2-C3-C4 -66°; C6-C7-C8-C9 -66°	1.10
3	C1-N2-C3-C4 -176°; C6-C7-C8-C9 -177°	1.19
4	C1-N2-C3-C4 -170°; C6-C7-C8-C9 165°	2.47
5	C1-N2-C3-C4 -170°; C6-C7-C8-C9 -175°	2.79

### CN[C@H]1CCC[C@H](C(C)=O)C1

conformer	shape	ΔE (kcal/mol)
1	C1-N2-C3-C4 67°; C6-C7-C8-C9 153°; N2 on C3 axial; C8 on C7 equatorial	0.00
2	C1-N2-C3-C4 73°; C6-C7-C8-C9 -38°; N2 on C3 axial; C8 on C7 equatorial	0.81
3	C1-N2-C3-C4 -180°; C6-C7-C8-C9 157°; N2 on C3 axial; C8 on C7 equatorial	0.98
4	C1-N2-C3-C4 70°; C6-C7-C8-C9 164°; N2 on C3 equatorial; C8 on C7 axial	1.02
5	C1-N2-C3-C4 72°; C6-C7-C8-C9 -78°; N2 on C3 axial; C8 on C7 equatorial	1.04

### CN[C@H]1CCC[C@@H](C(C)=O)C1

conformer	shape	ΔE (kcal/mol)
1	C1-N2-C3-C4 166°; C6-C7-C8-C9 -177°; N2 on C3 equatorial; C8 on C7 equatorial	0.00
2	C1-N2-C3-C4 167°; C6-C7-C8-C9 -68°; N2 on C3 equatorial; C8 on C7 equatorial	0.31
3	C1-N2-C3-C4 166°; C6-C7-C8-C9 44°; N2 on C3 equatorial; C8 on C7 equatorial	0.53
4	C1-N2-C3-C4 61°; C6-C7-C8-C9 -87°; N2 on C3 equatorial; C8 on C7 equatorial	0.57
5	C1-N2-C3-C4 -66°; C6-C7-C8-C9 -154°; N2 on C3 equatorial; C8 on C7 equatorial	1.76